Conformers (computed, isolated molecules, atoms numbered as in the SMILES, hydrogens last, machine-learned potential, ±0.4 kJ/mol)

**C[C@@H](CC(C)(C)C)OC(=O)CC1CC1**

conformer: shape | ΔE (kJ/mol)
- 1: C1-C2-C3-C4 -158°; C2-C3-C4-C5 -174°; C1-C2-O8-C9 86°; C2-O8-C9-O10 4°; O8-C9-C11-C12 97° | 0.00
- 2: C1-C2-C3-C4 -167°; C2-C3-C4-C5 58°; C1-C2-O8-C9 83°; C2-O8-C9-O10 0°; O8-C9-C11-C12 9° | 3.09
- 3: C1-C2-C3-C4 -95°; C2-C3-C4-C5 174°; C1-C2-O8-C9 158°; C2-O8-C9-O10 -1°; O8-C9-C11-C12 169° | 4.75
- 4: C1-C2-C3-C4 -100°; C2-C3-C4-C5 55°; C1-C2-O8-C9 82°; C2-O8-C9-O10 2°; O8-C9-C11-C12 -162° | 6.06
- 5: C1-C2-C3-C4 -69°; C2-C3-C4-C5 -161°; C1-C2-O8-C9 151°; C2-O8-C9-O10 0°; O8-C9-C11-C12 -173° | 7.35

**O=C(O)c1ccnnc1CO[C@@H]1CCCOC1**

- 1: O1-C2-O3-H18 25°; O1-C2-C4-C5 52°; N8-C9-C10-O11 -132°; C9-C10-O11-C12 -171°; C10-O11-C12-C13 -163°; O11 on C12 axial; hydrogen bond O3-H···O16 1.83 Å | 0.00
- 2: O1-C2-O3-H18 0°; O1-C2-C4-C5 144°; N8-C9-C10-O11 124°; C9-C10-O11-C12 155°; C10-O11-C12-C13 -167°; O11 on C12 equatorial | 16.19
- 3: O1-C2-O3-H18 -5°; O1-C2-C4-C5 -43°; N8-C9-C10-O11 130°; C9-C10-O11-C12 -73°; C10-O11-C12-C13 -84°; O11 on C12 equatorial | 16.82
- 4: O1-C2-O3-H18 2°; O1-C2-C4-C5 41°; N8-C9-C10-O11 -130°; C9-C10-O11-C12 -160°; C10-O11-C12-C13 -70°; O11 on C12 equatorial | 17.80
- 5: O1-C2-O3-H18 -6°; O1-C2-C4-C5 -46°; N8-C9-C10-O11 132°; C9-C10-O11-C12 -75°; C10-O11-C12-C13 -84°; O11 on C12 axial | 19.94

**Cc1ccc([C@@H]2C=CCC[C@@H]2S)cc1**

- 1: C4-C5-C6-C7 40°; C10-C11-S12-H28 -66° | 0.00
- 2: C4-C5-C6-C7 -149°; C10-C11-S12-H28 176° | 3.84
- 3: C4-C5-C6-C7 39°; C10-C11-S12-H28 72° | 4.19
- 4: C4-C5-C6-C7 -150°; C10-C11-S12-H28 45° | 7.84
- 5: C4-C5-C6-C7 40°; C10-C11-S12-H28 179° | 8.09

**CS[C@@H]1CC[C@@H](c2ccc(C#N)cc2)C1=O**

- 1: C1-S2-C3-C4 -180°; C5-C6-C7-C8 -169° | 0.00
- 2: C1-S2-C3-C4 -173°; C5-C6-C7-C8 0° | 3.38
- 3: C1-S2-C3-C4 -179°; C5-C6-C7-C8 101° | 3.95
- 4: C1-S2-C3-C4 73°; C5-C6-C7-C8 -179° | 8.64
- 5: C1-S2-C3-C4 -60°; C5-C6-C7-C8 -3° | 11.64

**CS[C@@H]1CC[C@H](c2ccc(C#N)cc2)C1=O**

- 1: C1-S2-C3-C4 179°; C5-C6-C7-C8 113° | 0.00
- 2: C1-S2-C3-C4 -170°; C5-C6-C7-C8 81° | 12.88
- 3: C1-S2-C3-C4 73°; C5-C6-C7-C8 -2° | 13.36
- 4: C1-S2-C3-C4 -173°; C5-C6-C7-C8 -175° | 13.47
- 5: C1-S2-C3-C4 -61°; C5-C6-C7-C8 115° | 14.84

**Cc1ccc([C@H]2CC[C@H](C(F)F)CC2)cc1**

- 1: C4-C5-C6-C7 118°; C8-C9-C10-F11 60°; C5 on C6 equatorial; C10 on C9 equatorial | 0.00
- 2: C4-C5-C6-C7 124°; C8-C9-C10-F11 62° | 28.45
- 3: C4-C5-C6-C7 120°; C8-C9-C10-F11 -179° | 30.15